## Conformers of CN(C)[C@@H]1ON(C#N)C[C@@H]1N, computed (isolated molecules, atoms numbered as in the SMILES, hydrogens last, machine-learned potential, ±0.1 kcal/mol)

conformer: shape | ΔE (kcal/mol)
- 1: C1-N2-C4-O5 -75°; C9-C10-N11-H22 -133° | 0.00
- 2: C1-N2-C4-O5 -69°; C9-C10-N11-H22 126°; hydrogen bond N11-H···N2 2.28 Å | 2.09
- 3: C1-N2-C4-O5 -153°; C9-C10-N11-H22 -48° | 3.44
- 4: C1-N2-C4-O5 -19°; C9-C10-N11-H22 -74° | 4.08